Calculated electron affinities of radicals (isolated molecules, 298.15 K, ±1.9 kJ/mol)

radical: anion; electron affinity (kJ/mol)
- [NH]CC=CCC(F)(F)F: [NH-]CC=CCC(F)(F)F; 109.0
- NCC=C[CH]C(N)=O: NCC=C[CH-]C(N)=O; 159.5
- [NH]C(=O)CC=CCN: [NH-]C(=O)CC=CCN; 291.0